# Bonds broken and formed, calculated (gas phase, 298.15 K, bond dissociation enthalpies in kJ/mol, ±2 kJ/mol)

CS(=O)CC(=O)CCC#N + hydrogen bromide, Br -> CS(=O)CBr + N#CCCC=O; broken C-C in CS(=O)CC(=O)CCC#N 357, Br-H in hydrogen bromide, Br 365; formed C-Br in CS(=O)CBr 285, C-H in N#CCCC=O 378; ΔH 722 - 663 = 59 kJ/mol